**Calculated bond strengths (isolated molecules, 298.15 K, ±0.5 kcal/mol)**

**ON=CC1C2CCCC12**

bond,radicals formed,bond dissociation enthalpy (kcal/mol)
N-O,hydroxyl radical ([OH]) + [N]=CC1C2CCCC12,61.8
C-C,[CH]=NO + [CH]1C2CCCC12,105.8
O-H,[O]N=CC1C2CCCC12 + hydrogen atom ([H]),84.5
C-H,ON=[C]C1C2CCCC12 + hydrogen atom ([H]),104.0
C-H,ON=C[C]1C2CCCC12 + hydrogen atom ([H]),95.8
C-H,ON=CC1[C]2CCCC21 + hydrogen atom ([H]),109.8
C-H,ON=CC1C2[CH]CCC21 + hydrogen atom ([H]),96.6
C-H,ON=CC1C2C[CH]CC12 + hydrogen atom ([H]),97.6

**ON=CC1CCC(S)O1**

bond,radicals formed,bond dissociation enthalpy (kcal/mol)
N-O,hydroxyl radical ([OH]) + [N]=CC1CCC(S)O1,62.1
C-C,[CH]=NO + SC1CC[CH]O1,92.6
C-S,ON=CC1CC[CH]O1 + sulfanyl radical ([SH]),71.6
O-H,[O]N=CC1CCC(S)O1 + hydrogen atom ([H]),84.9
C-H,ON=[C]C1CCC(S)O1 + hydrogen atom ([H]),106.3
C-H,ON=C[C]1CCC(S)O1 + hydrogen atom ([H]),79.2
C-H,ON=CC1[CH]CC(S)O1 + hydrogen atom ([H]),98.8
C-H,ON=CC1C[CH]C(S)O1 + hydrogen atom ([H]),97.9
C-H,ON=CC1CC[C](S)O1 + hydrogen atom ([H]),92.5
S-H,ON=CC1CCC([S])O1 + hydrogen atom ([H]),88.3

**ON=CC1CCC2CC12**

bond,radicals formed,bond dissociation enthalpy (kcal/mol)
N-O,hydroxyl radical ([OH]) + [N]=CC1CCC2CC12,61.5
C-C,[CH]=NO + [CH]1CCC2CC12,94.4
O-H,[O]N=CC1CCC2CC12 + hydrogen atom ([H]),85.1
C-H,ON=[C]C1CCC2CC12 + hydrogen atom ([H]),104.4
C-H,ON=C[C]1CCC2CC12 + hydrogen atom ([H]),81.6
C-H,ON=CC1[CH]CC2CC12 + hydrogen atom ([H]),98.2
C-H,ON=CC1C[CH]C2CC21 + hydrogen atom ([H]),97.0
C-H,ON=CC1CC[C]2CC21 + hydrogen atom ([H]),109.4
C-H,ON=CC1CCC2[CH]C21 + hydrogen atom ([H]),107.1
C-H,ON=CC1CCC2C[C]12 + hydrogen atom ([H]),109.8

**ON=CC1CCCC1O**

bond,radicals formed,bond dissociation enthalpy (kcal/mol)
N-O,hydroxyl radical ([OH]) + [N]=CC1CCCC1O,61.8
C-C,[CH]=NO + OC1[CH]CCC1,95.7
C-O,ON=CC1[CH]CCC1 + hydroxyl radical ([OH]),95.4
O-H,[O]N=CC1CCCC1O + hydrogen atom ([H]),85.8
C-H,ON=[C]C1CCCC1O + hydrogen atom ([H]),103.5
C-H,ON=C[C]1CCCC1O + hydrogen atom ([H]),82.4
C-H,ON=CC1[CH]CCC1O + hydrogen atom ([H]),97.5
C-H,ON=CC1C[CH]CC1O + hydrogen atom ([H]),97.0
C-H,ON=CC1CC[CH]C1O + hydrogen atom ([H]),98.6
C-H,ON=CC1CCC[C]1O + hydrogen atom ([H]),92.6
O-H,[O]C1CCCC1C=NO + hydrogen atom ([H]),106.3

**ON=CC1CCCCO1**

bond,radicals formed,bond dissociation enthalpy (kcal/mol)
N-O,hydroxyl radical ([OH]) + [N]=CC1CCCCO1,62.0
C-C,[CH]=NO + [CH]1CCCCO1,93.9
O-H,[O]N=CC1CCCCO1 + hydrogen atom ([H]),84.0
C-H,ON=[C]C1CCCCO1 + hydrogen atom ([H]),106.2
C-H,ON=C[C]1CCCCO1 + hydrogen atom ([H]),81.6
C-H,ON=CC1[CH]CCCO1 + hydrogen atom ([H]),101.0
C-H,ON=CC1C[CH]CCO1 + hydrogen atom ([H]),99.3
C-H,ON=CC1CC[CH]CO1 + hydrogen atom ([H]),100.4
C-H,ON=CC1CCC[CH]O1 + hydrogen atom ([H]),96.6

**ON=CC1CCCCS1**

bond,radicals formed,bond dissociation enthalpy (kcal/mol)
N-O,hydroxyl radical ([OH]) + [N]=CC1CCCCS1,60.7
C-C,[CH]=NO + [CH]1CCCCS1,89.5
O-H,[O]N=CC1CCCCS1 + hydrogen atom ([H]),84.4
C-H,ON=[C]C1CCCCS1 + hydrogen atom ([H]),104.6
C-H,ON=C[C]1CCCCS1 + hydrogen atom ([H]),80.1
C-H,ON=CC1[CH]CCCS1 + hydrogen atom ([H]),98.5
C-H,ON=CC1C[CH]CCS1 + hydrogen atom ([H]),98.9
C-H,ON=CC1CC[CH]CS1 + hydrogen atom ([H]),98.3
C-H,ON=CC1CCC[CH]S1 + hydrogen atom ([H]),93.6

**ON=CC1CCCN1**

bond,radicals formed,bond dissociation enthalpy (kcal/mol)
N-O,hydroxyl radical ([OH]) + [N]=CC1CCCN1,61.8
C-C,[CH]=NO + [CH]1CCCN1,89.3
O-H,[O]N=CC1CCCN1 + hydrogen atom ([H]),84.4
C-H,ON=[C]C1CCCN1 + hydrogen atom ([H]),104.2
C-H,ON=C[C]1CCCN1 + hydrogen atom ([H]),75.1
C-H,ON=CC1[CH]CCN1 + hydrogen atom ([H]),97.7
C-H,ON=CC1C[CH]CN1 + hydrogen atom ([H]),97.5
C-H,ON=CC1CC[CH]N1 + hydrogen atom ([H]),92.0
N-H,ON=CC1CCC[N]1 + hydrogen atom ([H]),94.0